Computed acidities (isolated molecules, 298.15 K, ±0.02 eV)

CC(=O)OC(C)OO:

ion formed: atom | deprotonation enthalpy (eV)
- [CH2-]C(=O)OC(C)OO: C | 15.459
- CC(=O)OC(C)O[O-]: O | 15.693

CN(CC=O)N=O:

- CN([CH-]C=O)N=O: C | 14.848

C#CC(O)C(=O)OCS:

- C#CC(O)C(=O)OC[S-]: S | 14.686
- C#C[C-](O)C(=O)OCS: C | 15.111
- C#CC([O-])C(=O)OCS: O | 15.590
- [C-]#CC(O)C(=O)OCS: C | 15.830

COCCCB(O)O:

- COCCCB([O-])O: O | 15.599

C#CCC(N)(O)CC=C:

- C#CCC(N)([O-])CC=C: O | 15.746
- [C-]#CCC(N)(O)CC=C: C | 15.991
- C#CCC([NH-])(O)CC=C: N | 16.310

C=CC1CCCC1N:

- C=CC1CCCC1[NH-]: N | 16.971

CSCOC(=O)C(N)O:

- CSCOC(=O)C(N)[O-]: O | 15.461
- CSCOC(=O)[C-](N)O: C | 15.924
- CSCOC(=O)C([NH-])O: N | 16.134

CP(C)(=O)CC(=O)O:

- CP(C)(=O)CC(=O)[O-]: O | 14.458
- CP(C)(=O)[CH-]C(=O)O: C | 14.991

CC1CC(=O)N(C)C1:

- CC1[CH-]C(=O)N(C)C1: C | 16.244